**Bond lengths and angles (calculated, isolated molecules, atoms numbered as in the SMILES, hydrogens last)**

**COCC[N+](=O)[O-]**

bond: length (Å)
C1-O2: 1.411
O2-C3: 1.404
C3-C4: 1.504
C4-N5: 1.498
N5=O6: 1.221
N5-O7: 1.219
C1-H8: 1.093
C1-H9: 1.094
C1-H10: 1.085
C3-H11: 1.093
C3-H12: 1.096
C4-H13: 1.084
C4-H14: 1.087

angle: value (degrees)
C1-O2-C3: 111.9
O2-C3-C4: 107.4
C3-C4-N5: 110.4
C4-N5-O6: 117.1
C4-N5-O7: 117.3
O6-N5-O7: 125.5

**COCCc1ccc(C#N)cc1**

bond: length (Å)
C1-O2: 1.409
O2-C3: 1.408
C3-C4: 1.519
C4-C5: 1.502
C5:C6: 1.396
C6:C7: 1.386
C7:C8: 1.396
C8-C9: 1.434
C9#N10: 1.158
C8:C11: 1.395
C11:C12: 1.387
C12:C5: 1.395
C1-H13: 1.086
C1-H14: 1.094
C1-H15: 1.094
C3-H16: 1.098
C3-H17: 1.097
C4-H18: 1.090
C4-H19: 1.091
C6-H20: 1.081
C7-H21: 1.080
C11-H22: 1.080
C12-H23: 1.082

angle: value (degrees)
C1-O2-C3: 111.6
O2-C3-C4: 108.5
C3-C4-C5: 112.4
C4-C5-C6: 120.7
C4-C5-C12: 120.5
C6-C5-C12: 118.8
C5-C6-C7: 120.8
C6-C7-C8: 119.7
C7-C8-C9: 120.0
C7-C8-C11: 120.1
C9-C8-C11: 119.9
C8-C9-N10: 179.9
C8-C11-C12: 119.5
C11-C12-C5: 121.0

**COCCc1ccc(OC)cc1**

bond: length (Å)
C1-O2: 1.407
O2-C3: 1.409
C3-C4: 1.517
C4-C5: 1.503
C5:C6: 1.398
C6:C7: 1.384
C7:C8: 1.396
C8-O9: 1.361
O9-C10: 1.413
C8:C11: 1.391
C11:C12: 1.395
C12:C5: 1.389
C1-H13: 1.094
C1-H14: 1.095
C1-H15: 1.086
C3-H16: 1.098
C3-H17: 1.098
C4-H18: 1.090
C4-H19: 1.090
C6-H20: 1.083
C7-H21: 1.080
C10-H22: 1.085
C10-H23: 1.091
C10-H24: 1.091
C11-H25: 1.079
C12-H26: 1.083

angle: value (degrees)
C1-O2-C3: 111.7
O2-C3-C4: 108.5
C3-C4-C5: 111.5
C4-C5-C6: 120.9
C4-C5-C12: 121.2
C6-C5-C12: 117.8
C5-C6-C7: 121.4
C6-C7-C8: 120.0
C7-C8-O9: 115.8
C7-C8-C11: 119.7
O9-C8-C11: 124.5
C8-O9-C10: 116.7
C8-C11-C12: 119.4
C11-C12-C5: 121.8